Isomers of C5H10N4S (calculated, gas phase, 298.15 K, ±0.02 eV)

isomer	relative enthalpy (eV)
CN(C)CNc1cnsn1	0.000
CC(C)(C)Nc1nnns1	0.358
CN(C)NC(=S)NCC#N	0.596